**Computed isomers (gas phase, 298.15 K)**

C6H8FNS (±1.7 kJ/mol)

| isomer | relative enthalpy (kJ/mol) |
| --- | --- |
| N[C@@H](F)Cc1cccs1 | 0.0 |
| CC(C)c1nc(F)cs1 | 9.5 |
| CC(C)c1csc(F)n1 | 17.6 |
| N#C[C@@H]1C[C@@H](F)CCS1 | 22.7 |
| CSc1ccc(CF)[nH]1 | 51.9 |
| CN(C)c1cscc1F | 100.0 |

C6H14O5S (±2 kJ/mol)

| isomer | relative enthalpy (kJ/mol) |
| --- | --- |
| CS(=O)(=O)C[C@@H](O)[C@@H](O)CCO | 0.0 |
| CS(=O)(=O)[C@@H](O)[C@H](O)CCCO | 6.8 |
| CO[C@@](O)(CCCO)S(C)(=O)=O | 37.8 |
| COCC[C@@](O)(OC)S(C)(=O)=O | 78.6 |
| COCCOCOCS(C)(=O)=O | 141.5 |

C12H16BrN3O2S (±1.2 kJ/mol)

| isomer | relative enthalpy (kJ/mol) |
| --- | --- |
| CC(=O)[C@@H]1CCCC[C@@H](C(=O)Nc2snnc2Br)C1 | 0.0 |
| CC(=O)[C@@H]1CCCC[C@H](C(=O)Nc2snnc2Br)C1 | 20.5 |

C11H12S (±0.9 kJ/mol)

| isomer | relative enthalpy (kJ/mol) |
| --- | --- |
| c1ccc2c(c1)S[C@@H]1CCC[C@H]21 | 0.0 |
| c1ccc2c(c1)S[C@@H]1CCC[C@@H]21 | 36.7 |

C11H11N (±2 kJ/mol)

| isomer | relative enthalpy (kJ/mol) |
| --- | --- |
| C1=CC(c2ccccc2)C=CN1 | 0.0 |
| C#CC[C@H]1C=C[C@@H](CC#N)C=C1 | 187.6 |
| C=C(C)[C@@H]1C=C1c1ccncc1 | 204.8 |

C10H15NO2 (±2 kJ/mol)

| isomer | relative enthalpy (kJ/mol) |
| --- | --- |
| C=C(C)C[C@@H](C)OC(=O)CCC#N | 0.0 |
| N[C@@H](CCCO)Oc1ccccc1 | 7.5 |
| CN(C)C[C@@H](O)Oc1ccccc1 | 45.0 |
| COC[C@@H](N)COc1ccccc1 | 75.2 |
| CC(=O)N[C@@H]1C=CCC[C@H]1[C@H]1CO1 | 78.7 |
| CCC/C(=N\Cc1ccco1)OC | 100.9 |
| C=CC[C@@H](C=C)OC/C=C/C(N)=O | 144.8 |
| C=C[C@H](C[C@H](C=C)C(=C)C)[N+](=O)[O-] | 390.1 |